Bonds broken and formed, calculated (gas phase, 298.15 K, bond dissociation enthalpies in kcal/mol, from a machine-learned potential, ±0.5 kcal/mol):

NC(O)(Br)CCCO + methane, C -> bromomethane, CBr + NC(O)CCCO
Broken: Br-C in NC(O)(Br)CCCO 72.7, C-H in methane, C 104.7
Formed: Br-C in bromomethane, CBr 70.2, C-H in NC(O)CCCO 92.3
ΔH = 177.4 - 162.5 = 14.9 kcal/mol

OC1CCN(C2CC2)C1 + chloromethane, CCl -> methanol, CO + ClC1CCN(C2CC2)C1
Broken: O-C in OC1CCN(C2CC2)C1 95.0, C-Cl in chloromethane, CCl 83.6
Formed: O-C in methanol, CO 91.8, C-Cl in ClC1CCN(C2CC2)C1 82.9
ΔH = 178.6 - 174.7 = 3.9 kcal/mol

O=C(O)NCF + water, O -> OCF + NC(=O)O
Broken: C-N in O=C(O)NCF 102.5, O-H in water, O 118.6
Formed: C-O in OCF 103.1, N-H in NC(=O)O 113.7
ΔH = 221.1 - 216.8 = 4.3 kcal/mol

O=NOC[N+](=O)[O-] + hydrogen fluoride, F -> O=NOCF + O=[NH+][O-]
Broken: C-N in O=NOC[N+](=O)[O-] 56.9, F-H in hydrogen fluoride, F 136.3
Formed: C-F in O=NOCF 114.5, N-H in O=[NH+][O-] 70.4
ΔH = 193.2 - 184.9 = 8.3 kcal/mol